Calculated bond dissociation enthalpies (isolated molecules, 298.15 K, from a machine-learned potential, ±2 kJ/mol)

N#CC1CC(C(F)(F)F)CCC1=O

bond: radicals formed | bond dissociation enthalpy (kJ/mol)
- C-F: N#CC1CC([C](F)F)CCC1=O + fluorine atom, [F] | 534
- C-C: [C]#N + O=C1[CH]CC(C(F)(F)F)CC1 | 454
- C-H: N#CC1[CH]C(C(F)(F)F)CCC1=O + hydrogen atom, [H] | 423
- C-H: N#CC1C[C](C(F)(F)F)CCC1=O + hydrogen atom, [H] | 422
- C-H: N#CC1CC(C(F)(F)F)[CH]CC1=O + hydrogen atom, [H] | 418
- C-C: N#CC1C[CH]CCC1=O + F[C](F)F | 415
- C-H: N#CC1CC(C(F)(F)F)C[CH]C1=O + hydrogen atom, [H] | 386
- C-H: N#C[C]1CC(C(F)(F)F)CCC1=O + hydrogen atom, [H] | 365

N#CC1CC(C2CC2)CCC1=O

- C-C: [C]#N + O=C1[CH]CC(C2CC2)CC1 | 459
- C-H: N#CC1CC(C2[CH]C2)CCC1=O + hydrogen atom, [H] | 456
- C-H: N#CC1CC([C]2CC2)CCC1=O + hydrogen atom, [H] | 447
- C-H: N#CC1[CH]C(C2CC2)CCC1=O + hydrogen atom, [H] | 421
- C-H: N#CC1CC(C2CC2)[CH]CC1=O + hydrogen atom, [H] | 416
- C-C: N#CC1C[CH]CCC1=O + [CH]1CC1 | 415
- C-H: N#CC1C[C](C2CC2)CCC1=O + hydrogen atom, [H] | 409
- C-H: N#CC1CC(C2CC2)C[CH]C1=O + hydrogen atom, [H] | 384
- C-H: N#C[C]1CC(C2CC2)CCC1=O + hydrogen atom, [H] | 364

N#CC1CC(CN)CCC1=O

- C-C: [C]#N + NCC1C[CH]C(=O)CC1 | 460
- C-H: N#CC1[CH]C(CN)CCC1=O + hydrogen atom, [H] | 420
- N-H: N#CC1CC(C[NH])CCC1=O + hydrogen atom, [H] | 417
- C-H: N#CC1CC(CN)[CH]CC1=O + hydrogen atom, [H] | 415
- C-H: N#CC1C[C](CN)CCC1=O + hydrogen atom, [H] | 408
- C-H: N#CC1CC(CN)C[CH]C1=O + hydrogen atom, [H] | 387
- C-H: N#CC1CC([CH]N)CCC1=O + hydrogen atom, [H] | 385
- C-H: N#C[C]1CC(CN)CCC1=O + hydrogen atom, [H] | 366
- C-N: [CH2]C1CCC(=O)C(C#N)C1 + amino radical, [NH2] | 362
- C-C: N#CC1C[CH]CCC1=O + [CH2]N | 346